Computed bond strengths (gas phase, 298.15 K, machine-learned potential, ±0.03 eV)

CCCNC(=O)NCC1CC1

bond: radicals formed; bond dissociation enthalpy (eV)
- C-H: CCCNC(=O)NCC1[CH]C1 + hydrogen atom ([H]); 4.716
- C-H: CCCNC(=O)NC[C]1CC1 + hydrogen atom ([H]); 4.617
- N-H: CCCNC(=O)[N]CC1CC1 + hydrogen atom ([H]); 4.390
- N-H: CCC[N]C(=O)NCC1CC1 + hydrogen atom ([H]); 4.383
- C-H: [CH2]CCNC(=O)NCC1CC1 + hydrogen atom ([H]); 4.379
- C-H: C[CH]CNC(=O)NCC1CC1 + hydrogen atom ([H]); 4.310
- C-H: CC[CH]NC(=O)NCC1CC1 + hydrogen atom ([H]); 4.062
- C-N: CCCN[C]=O + [NH]CC1CC1; 4.049
- C-N: CCC[NH] + O=[C]NCC1CC1; 4.045
- C-H: CCCNC(=O)N[CH]C1CC1 + hydrogen atom ([H]); 4.011
- C-C: [CH2]NC(=O)NCCC + [CH]1CC1; 4.002
- C-N: [CH2]CC + [NH]C(=O)NCC1CC1; 3.907
- C-C: methyl radical ([CH3]) + [CH2]CNC(=O)NCC1CC1; 3.904
- C-N: CCCNC([NH])=O + [CH2]C1CC1; 3.793
- C-C: ethyl radical ([CH2]C) + [CH2]NC(=O)NCC1CC1; 3.579

Cc1ccc2ccc(N)cc2n1

- C-H: Cc1ccc2ccc(N)[c]c2n1 + hydrogen atom ([H]); 5.015
- C-H: Cc1ccc2c[c]c(N)cc2n1 + hydrogen atom ([H]); 4.916
- C-H: Cc1[c]cc2ccc(N)cc2n1 + hydrogen atom ([H]); 4.895
- C-H: Cc1ccc2[c]cc(N)cc2n1 + hydrogen atom ([H]); 4.886
- C-H: Cc1c[c]c2ccc(N)cc2n1 + hydrogen atom ([H]); 4.858
- C-N: Cc1ccc2cc[c]cc2n1 + amino radical ([NH2]); 4.545
- C-C: methyl radical ([CH3]) + Nc1ccc2cc[c]nc2c1; 4.280
- C-H: [CH2]c1ccc2ccc(N)cc2n1 + hydrogen atom ([H]); 3.935
- N-H: Cc1ccc2ccc([NH])cc2n1 + hydrogen atom ([H]); 3.935

CSc1cccc(NC(C=O)C(N)=O)c1C

- N-H: CSc1cccc(NC(C=O)C([NH])=O)c1C + hydrogen atom ([H]); 5.066
- C-H: CSc1c[c]cc(NC(C=O)C(N)=O)c1C + hydrogen atom ([H]); 4.894
- C-H: CSc1cc[c]c(NC(C=O)C(N)=O)c1C + hydrogen atom ([H]); 4.887
- C-H: CSc1[c]ccc(NC(C=O)C(N)=O)c1C + hydrogen atom ([H]); 4.848
- C-N: CSc1cccc(NC([C]=O)C=O)c1C + amino radical ([NH2]); 4.518
- C-C: CSc1[c]c(NC(C=O)C(N)=O)ccc1 + methyl radical ([CH3]); 4.448
- C-N: CSc1ccc[c]c1C + [NH]C(C=O)C(N)=O; 4.418
- C-H: [CH2]Sc1cccc(NC(C=O)C(N)=O)c1C + hydrogen atom ([H]); 4.085
- C-H: CSc1cccc(NC([C]=O)C(N)=O)c1C + hydrogen atom ([H]); 4.079
- N-H: CSc1cccc([N]C(C=O)C(N)=O)c1C + hydrogen atom ([H]); 3.915
- C-H: [CH2]c1c(NC(C=O)C(N)=O)cccc1SC + hydrogen atom ([H]); 3.860
- C-S: C[S] + Cc1[c]cccc1NC(C=O)C(N)=O; 3.679
- C-H: CSc1cccc(N[C](C=O)C(N)=O)c1C + hydrogen atom ([H]); 3.194
- C-C: CSc1cccc(N[CH]C(N)=O)c1C + formyl radical ([CH]=O); 3.106
- C-S: methyl radical ([CH3]) + Cc1c([S])cccc1NC(C=O)C(N)=O; 2.885
- C-N: CSc1cccc([NH])c1C + NC(=O)[CH]C=O; 2.864
- C-C: CSc1cccc(N[CH]C=O)c1C + N[C]=O; 2.800

NC(=O)c1cccc(N(CNO)C(F)F)c1N

- C-F: NC(=O)c1cccc(N([CH]F)CNO)c1N + fluorine atom ([F]); 5.227
- C-H: NC(=O)c1c[c]cc(N(CNO)C(F)F)c1N + hydrogen atom ([H]); 4.948
- C-H: NC(=O)c1cc[c]c(N(CNO)C(F)F)c1N + hydrogen atom ([H]); 4.923
- C-H: NC(=O)c1[c]ccc(N(CNO)C(F)F)c1N + hydrogen atom ([H]); 4.766
- N-H: [NH]C(=O)c1cccc(N(CNO)C(F)F)c1N + hydrogen atom ([H]); 4.760
- C-N: NC(=O)c1[c]c(N(CNO)C(F)F)ccc1 + amino radical ([NH2]); 4.699
- C-C: N[C]=O + Nc1[c]cccc1N(CNO)C(F)F; 4.515
- C-N: NC(=O)c1ccc[c]c1N + ONC[N]C(F)F; 4.487
- C-H: NC(=O)c1cccc(N(CNO)[C](F)F)c1N + hydrogen atom ([H]); 4.405
- C-N: amino radical ([NH2]) + Nc1c([C]=O)cccc1N(CNO)C(F)F; 4.219
- N-H: [NH]c1c(C(N)=O)cccc1N(CNO)C(F)F + hydrogen atom ([H]); 4.195
- C-H: NC(=O)c1cccc(N([CH]NO)C(F)F)c1N + hydrogen atom ([H]); 4.080
- N-H: NC(=O)c1cccc(N(C[N]O)C(F)F)c1N + hydrogen atom ([H]); 3.654
- C-N: NC(=O)c1cccc([N]CNO)c1N + F[CH]F; 3.368
- O-H: NC(=O)c1cccc(N(CN[O])C(F)F)c1N + hydrogen atom ([H]); 3.337
- C-N: [CH2]N(c1cccc(C(N)=O)c1N)C(F)F + [NH]O; 2.935
- C-N: NC(=O)c1cccc([N]C(F)F)c1N + [CH2]NO; 2.850
- N-O: [NH]CN(c1cccc(C(N)=O)c1N)C(F)F + hydroxyl radical ([OH]); 2.810

C#Cc1nc2ccc(Cc3ccccc3)cc2[nH]1

- C-C: [C]#C + [c]1nc2ccc(Cc3ccccc3)cc2[nH]1; 6.146
- C-H: [C]#Cc1nc2ccc(Cc3ccccc3)cc2[nH]1 + hydrogen atom ([H]); 5.559
- C-H: C#Cc1nc2[c]cc(Cc3ccccc3)cc2[nH]1 + hydrogen atom ([H]); 4.969
- C-H: C#Cc1nc2ccc(Cc3ccccc3)[c]c2[nH]1 + hydrogen atom ([H]); 4.929
- C-H: C#Cc1nc2ccc(Cc3cc[c]cc3)cc2[nH]1 + hydrogen atom ([H]); 4.895
- C-H: C#Cc1nc2c[c]c(Cc3ccccc3)cc2[nH]1 + hydrogen atom ([H]); 4.892
- C-H: C#Cc1nc2ccc(Cc3[c]cccc3)cc2[nH]1 + hydrogen atom ([H]); 4.885
- C-H: C#Cc1nc2ccc(Cc3c[c]ccc3)cc2[nH]1 + hydrogen atom ([H]); 4.878
- N-H: C#CC1=Nc2ccc(Cc3ccccc3)cc2[N]1 + hydrogen atom ([H]); 4.267
- C-C: C#Cc1nc2cc[c]cc2[nH]1 + benzyl radical ([CH2]c1ccccc1); 3.951
- C-C: C#Cc1nc2ccc([CH2])cc2[nH]1 + phenyl radical ([c]1ccccc1); 3.900
- C-H: C#Cc1nc2ccc([CH]c3ccccc3)cc2[nH]1 + hydrogen atom ([H]); 3.574

C#Cc1ccnc(N(C)C)c1

- C-C: [C]#C + CN(C)c1c[c]ccn1; 6.007
- C-H: [C]#Cc1ccnc(N(C)C)c1 + hydrogen atom ([H]); 5.732
- C-H: C#Cc1[c]cnc(N(C)C)c1 + hydrogen atom ([H]); 5.022
- C-H: C#Cc1[c]c(N(C)C)ncc1 + hydrogen atom ([H]); 4.875
- C-H: C#Cc1c[c]nc(N(C)C)c1 + hydrogen atom ([H]); 4.637
- C-N: C#Cc1c[c]ncc1 + C[N]C; 4.191
- C-H: C#Cc1ccnc(N([CH2])C)c1 + hydrogen atom ([H]); 3.930
- C-N: C#Cc1ccnc([N]C)c1 + methyl radical ([CH3]); 3.234